## Bonds broken and formed (computed, isolated molecules, 298.15 K, bond dissociation enthalpies in kJ/mol, machine-learned potential, ±3 kJ/mol)

C=CC(OCC=Cc1ccccc1)B(O)O + chlorine (ClCl) -> hydrogen chloride (Cl) + C=CC(OC(Cl)C=Cc1ccccc1)B(O)O: ΔH -140.8 kJ/mol
  broken: H-C in C=CC(OCC=Cc1ccccc1)B(O)O 326.1, Cl-Cl in chlorine (ClCl) 242.0
  formed: H-Cl in hydrogen chloride (Cl) 431.1, C-Cl in C=CC(OC(Cl)C=Cc1ccccc1)B(O)O 277.8